Enthalpies of homolysis, computed (isolated molecules, 298.15 K, some bonds left out, ±1.7 kJ/mol)

COC=[O+][O-]:

bond: radicals formed | enthalpy of homolysis (kJ/mol)
C-O: methyl radical, [CH3] + [O]C=[O+][O-] | 131
C-H: CO[C]=[O+][O-] + hydrogen atom, [H] | 403
C-H: [CH2]OC=[O+][O-] + hydrogen atom, [H] | 419

COCC=[O+][O-]:

C-O: methoxy radical, C[O] + [CH2]C=[O+][O-] | 211
C-H: CO[CH]C=[O+][O-] + hydrogen atom, [H] | 275
C-O: methyl radical, [CH3] + [O]CC=[O+][O-] | 357
C-H: [CH2]OCC=[O+][O-] + hydrogen atom, [H] | 407